## Enthalpies of isomers of C10H11BO2S (calculated, gas phase, 298.15 K, from a machine-learned potential, ±1 kJ/mol)

isomer: ΔH relative to the lowest isomer listed (kJ/mol)
OB(O)[C@H]1C=C[C@H](c2cccs2)C=C1: 4
OB(O)[C@H]1C=C[C@@H](c2cccs2)C=C1: 0